Electron affinities of radicals (computed, isolated molecules, 298.15 K, machine-learned potential, ±0.02 eV)

radical: anion, electron affinity (eV)
- CC(C)(C)CC=C[CH]C(=O)N=[N+]=[N-]: CC(C)(C)CC=C[CH-]C(=O)N=[N+]=[N-], 2.193
- [CH2]C(=O)OCC=CC[N+](=O)[O-]: [CH2-]C(=O)OCC=CC[N+](=O)[O-], 2.198